Computed conformers (isolated molecules, atoms numbered as in the SMILES, hydrogens last, machine-learned potential, ±0.1 kcal/mol):

COc1[nH]ccc1[C@@](O)(c1ncn[nH]1)C(F)F:

| conformer | shape | ΔE (kcal/mol) |
| --- | --- | --- |
| 1 | C1-O2-C3-N4 72°; C6-C7-C8-O9 7°; C7-C8-O9-H24 137°; C7-C8-C10-N11 -140°; C7-C8-C15-F16 -66°; hydrogen bond O9-H···N11 2.05 Å | 0.00 |
| 2 | C1-O2-C3-N4 -73°; C6-C7-C8-O9 -153°; C7-C8-O9-H24 -29°; C7-C8-C10-N11 67°; C7-C8-C15-F16 62° | 0.10 |
| 3 | C1-O2-C3-N4 -79°; C6-C7-C8-O9 -22°; C7-C8-O9-H24 -64°; C7-C8-C10-N11 57°; C7-C8-C15-F16 67° | 1.00 |
| 4 | C1-O2-C3-N4 -105°; C6-C7-C8-O9 94°; C7-C8-O9-H24 147°; C7-C8-C10-N11 -131°; C7-C8-C15-F16 -178°; hydrogen bond O9-H···N11 2.14 Å | 1.21 |

O=C(Br)CCC(=O)c1ccco1:

| conformer | shape | ΔE (kcal/mol) |
| --- | --- | --- |
| 1 | O1-C2-C4-C5 -5°; C2-C4-C5-C6 -69°; C4-C5-C6-O7 -10°; C5-C6-C8-C9 -180° | 0.00 |
| 2 | O1-C2-C4-C5 0°; C2-C4-C5-C6 180°; C4-C5-C6-O7 0°; C5-C6-C8-C9 180° | 0.61 |
| 3 | O1-C2-C4-C5 142°; C2-C4-C5-C6 -56°; C4-C5-C6-O7 1°; C5-C6-C8-C9 -179° | 0.93 |
| 4 | O1-C2-C4-C5 -1°; C2-C4-C5-C6 180°; C4-C5-C6-O7 -1°; C5-C6-C8-C9 0° | 1.77 |

CP(C)C[C@@](C)(C=O)N1C[C@@H](C(F)(F)F)CCN[C@@H]1C(F)(F)F:

| conformer | shape | ΔE (kcal/mol) |
| --- | --- | --- |
| 1 | C1-P2-C4-C5 -162°; P2-C4-C5-C6 -67°; C4-C5-C7-O8 -136°; C4-C5-N9-C10 56°; C10-C11-C12-F13 -61° | 0.00 |
| 2 | C1-P2-C4-C5 154°; P2-C4-C5-C6 -166°; C4-C5-C7-O8 122°; C4-C5-N9-C10 177°; C10-C11-C12-F13 -173° | 2.85 |
| 3 | C1-P2-C4-C5 -92°; P2-C4-C5-C6 -70°; C4-C5-C7-O8 125°; C4-C5-N9-C10 -61°; C10-C11-C12-F13 69° | 3.08 |
| 4 | C1-P2-C4-C5 -72°; P2-C4-C5-C6 -39°; C4-C5-C7-O8 -150°; C4-C5-N9-C10 -65°; C10-C11-C12-F13 179° | 4.12 |

CP(C)C[C@@](C)(C=O)N1C[C@@H](C(F)(F)F)CCN[C@H]1C(F)(F)F:

| conformer | shape | ΔE (kcal/mol) |
| --- | --- | --- |
| 1 | C1-P2-C4-C5 -162°; P2-C4-C5-C6 -58°; C4-C5-C7-O8 -143°; C4-C5-N9-C10 176°; C10-C11-C12-F13 -180° | 0.00 |
| 2 | C1-P2-C4-C5 -147°; P2-C4-C5-C6 59°; C4-C5-C7-O8 135°; C4-C5-N9-C10 171°; C10-C11-C12-F13 -179° | 0.85 |
| 3 | C1-P2-C4-C5 -93°; P2-C4-C5-C6 -60°; C4-C5-C7-O8 86°; C4-C5-N9-C10 60°; C10-C11-C12-F13 -61° | 1.16 |
| 4 | C1-P2-C4-C5 176°; P2-C4-C5-C6 178°; C4-C5-C7-O8 149°; C4-C5-N9-C10 -69°; C10-C11-C12-F13 -59° | 1.87 |
| 5 | C1-P2-C4-C5 -171°; P2-C4-C5-C6 54°; C4-C5-C7-O8 -2°; C4-C5-N9-C10 -51°; C10-C11-C12-F13 66° | 2.15 |

CP(C)C[C@@](C)(C=O)N1C[C@H](C(F)(F)F)CCN[C@@H]1C(F)(F)F:

| conformer | shape | ΔE (kcal/mol) |
| --- | --- | --- |
| 1 | C1-P2-C4-C5 161°; P2-C4-C5-C6 57°; C4-C5-C7-O8 113°; C4-C5-N9-C10 -55°; C10-C11-C12-F13 180° | 0.00 |
| 2 | C1-P2-C4-C5 167°; P2-C4-C5-C6 -67°; C4-C5-C7-O8 107°; C4-C5-N9-C10 -56°; C10-C11-C12-F13 60° | 1.32 |
| 3 | C1-P2-C4-C5 101°; P2-C4-C5-C6 -58°; C4-C5-C7-O8 70°; C4-C5-N9-C10 -170°; C10-C11-C12-F13 59° | 2.34 |
| 4 | C1-P2-C4-C5 78°; P2-C4-C5-C6 171°; C4-C5-C7-O8 112°; C4-C5-N9-C10 -171°; C10-C11-C12-F13 172° | 2.73 |
| 5 | C1-P2-C4-C5 -87°; P2-C4-C5-C6 -47°; C4-C5-C7-O8 23°; C4-C5-N9-C10 146°; C10-C11-C12-F13 63° | 4.17 |

C=C[C@@H](N/C=C/Br)c1ccc(F)cc1:

| conformer | shape | ΔE (kcal/mol) |
| --- | --- | --- |
| 1 | C1-C2-C3-N4 117°; C2-C3-N4-C5 -165°; C3-N4-C5-C6 -15°; C2-C3-C8-C9 -91° | 0.00 |
| 2 | C1-C2-C3-N4 117°; C2-C3-N4-C5 -163°; C3-N4-C5-C6 -16°; C2-C3-C8-C9 80° | 0.01 |
| 3 | C1-C2-C3-N4 -15°; C2-C3-N4-C5 -166°; C3-N4-C5-C6 -15°; C2-C3-C8-C9 92° | 0.91 |
| 4 | C1-C2-C3-N4 119°; C2-C3-N4-C5 -175°; C3-N4-C5-C6 141°; C2-C3-C8-C9 -81° | 1.38 |
| 5 | C1-C2-C3-N4 11°; C2-C3-N4-C5 -174°; C3-N4-C5-C6 9°; C2-C3-C8-C9 93° | 1.53 |